Calculated conformers of O=[N+]([O-])c1ccc(C[C@H](CO)[C@@H]2CO2)cc1 (isolated molecules, atoms numbered as in the SMILES, hydrogens last, ±0.4 kJ/mol)

conformer	shape	ΔE (kJ/mol)
1	O1-N2-C4-C5 -180°; C6-C7-C8-C9 -103°; C7-C8-C9-C10 -173°; C8-C9-C10-O11 -57°; C9-C10-O11-H24 -51°; hydrogen bond O11-H···O14 2.00 Å	0.00
2	O1-N2-C4-C5 0°; C6-C7-C8-C9 -103°; C7-C8-C9-C10 -177°; C8-C9-C10-O11 168°; C9-C10-O11-H24 43°; hydrogen bond O11-H···O14 2.07 Å	0.18
3	O1-N2-C4-C5 0°; C6-C7-C8-C9 -82°; C7-C8-C9-C10 -60°; C8-C9-C10-O11 -55°; C9-C10-O11-H24 -169°	0.71
4	O1-N2-C4-C5 179°; C6-C7-C8-C9 74°; C7-C8-C9-C10 -173°; C8-C9-C10-O11 61°; C9-C10-O11-H24 175°	2.42